## Conformers, calculated (gas phase, atoms numbered as in the SMILES, hydrogens last, machine-learned potential, ±0.4 kJ/mol)

### Cc1ccc(C/N=C/OC(F)(F)F)cc1

conformer: shape | energy above the lowest (kJ/mol)
- 1: C4-C5-C6-N7 45°; C5-C6-N7-C8 119°; N7-C8-O9-C10 1°; C8-O9-C10-F11 179° | 0.0
- 2: C4-C5-C6-N7 -11°; C5-C6-N7-C8 -119°; N7-C8-O9-C10 -2°; C8-O9-C10-F11 -178° | 0.1
- 3: C4-C5-C6-N7 -125°; C5-C6-N7-C8 119°; N7-C8-O9-C10 1°; C8-O9-C10-F11 61° | 0.2
- 4: C4-C5-C6-N7 -135°; C5-C6-N7-C8 119°; N7-C8-O9-C10 177°; C8-O9-C10-F11 178° | 3.1
- 5: C4-C5-C6-N7 -11°; C5-C6-N7-C8 120°; N7-C8-O9-C10 179°; C8-O9-C10-F11 -179° | 3.8

### Cc1ccc(C/N=C\OC(F)(F)F)cc1

- 1: C4-C5-C6-N7 73°; C5-C6-N7-C8 89°; N7-C8-O9-C10 -179°; C8-O9-C10-F11 -179° | 0.0
- 2: C4-C5-C6-N7 72°; C5-C6-N7-C8 87°; N7-C8-O9-C10 180°; C8-O9-C10-F11 60° | 0.1
- 3: C4-C5-C6-N7 157°; C5-C6-N7-C8 -164°; N7-C8-O9-C10 179°; C8-O9-C10-F11 63° | 1.0
- 4: C4-C5-C6-N7 128°; C5-C6-N7-C8 -130°; N7-C8-O9-C10 180°; C8-O9-C10-F11 -60° | 1.4

### CC(C)C[C@@H](CO)c1ccccc1

- 1: C1-C2-C4-C5 -60°; C2-C4-C5-C6 179°; C4-C5-C6-O7 -176°; C5-C6-O7-H26 -57°; C4-C5-C8-C9 124° | 0.0
- 2: C1-C2-C4-C5 179°; C2-C4-C5-C6 59°; C4-C5-C6-O7 -179°; C5-C6-O7-H26 -55°; C4-C5-C8-C9 -61° | 4.6
- 3: C1-C2-C4-C5 -61°; C2-C4-C5-C6 178°; C4-C5-C6-O7 -62°; C5-C6-O7-H26 -180°; C4-C5-C8-C9 124° | 5.6
- 4: C1-C2-C4-C5 -167°; C2-C4-C5-C6 162°; C4-C5-C6-O7 -176°; C5-C6-O7-H26 -56°; C4-C5-C8-C9 -52° | 6.2
- 5: C1-C2-C4-C5 -52°; C2-C4-C5-C6 170°; C4-C5-C6-O7 -175°; C5-C6-O7-H26 -56°; C4-C5-C8-C9 127° | 8.3

### O=C(NCC1CC1)c1cnc2cncnc2n1

- 1: O1-C2-N3-C4 4°; C2-N3-C4-C5 95°; N3-C4-C5-C6 -79°; O1-C2-C8-C9 2° | 0.0
- 2: O1-C2-N3-C4 -1°; C2-N3-C4-C5 -136°; N3-C4-C5-C6 -149°; O1-C2-C8-C9 0° | 1.0
- 3: O1-C2-N3-C4 0°; C2-N3-C4-C5 155°; N3-C4-C5-C6 81°; O1-C2-C8-C9 0° | 1.2
- 4: O1-C2-N3-C4 5°; C2-N3-C4-C5 90°; N3-C4-C5-C6 152°; O1-C2-C8-C9 3° | 1.3
- 5: O1-C2-N3-C4 1°; C2-N3-C4-C5 100°; N3-C4-C5-C6 32°; O1-C2-C8-C9 4° | 3.6

### C[Si](C)(C)[C@@H](C=O)/C=C\CO

- 1: C1-Si2-C5-C6 -70°; Si2-C5-C6-O7 93°; Si2-C5-C8-C9 92°; C8-C9-C10-O11 124°; C9-C10-O11-H27 -52° | 0.0
- 2: C1-Si2-C5-C6 57°; Si2-C5-C6-O7 94°; Si2-C5-C8-C9 96°; C8-C9-C10-O11 -124°; C9-C10-O11-H27 59° | 1.6
- 3: C1-Si2-C5-C6 51°; Si2-C5-C6-O7 94°; Si2-C5-C8-C9 99°; C8-C9-C10-O11 61°; C9-C10-O11-H27 48° | 3.1
- 4: C1-Si2-C5-C6 -70°; Si2-C5-C6-O7 92°; Si2-C5-C8-C9 93°; C8-C9-C10-O11 129°; C9-C10-O11-H27 170° | 5.0

### Nc1ccc(C=C=CCc2ccc(Cl)cc2)cc1

- 1: H19-N1-C2-C3 28°; C4-C5-C6-C7 6°; C7-C8-C9-C10 -106°; C8-C9-C10-C11 73° | 0.0
- 2: H19-N1-C2-C3 -157°; C4-C5-C6-C7 -7°; C7-C8-C9-C10 106°; C8-C9-C10-C11 106° | 0.0
- 3: H19-N1-C2-C3 -27°; C4-C5-C6-C7 176°; C7-C8-C9-C10 99°; C8-C9-C10-C11 103° | 0.4
- 4: H19-N1-C2-C3 28°; C4-C5-C6-C7 -2°; C7-C8-C9-C10 116°; C8-C9-C10-C11 109° | 2.9